Bond dissociation enthalpies, computed (gas phase, 298.15 K, ±0.5 kcal/mol)

C=CCC(=O)C=CCCC

bond	radicals formed	bond dissociation enthalpy (kcal/mol)
C-H	[CH]=CCC(=O)C=CCCC + [H]	111.0
C-H	C=CCC(=O)[C]=CCCC + [H]	108.7
C-H	C=[C]CC(=O)C=CCCC + [H]	107.9
C-H	C=CCC(=O)C=[C]CCC + [H]	106.9
C-H	[CH2]CCC=CC(=O)CC=C + [H]	101.6
C-C	[CH]=CC(=O)CC=C + [CH2]CC	101.2
C-H	C=CCC(=O)C=CC[CH]C + [H]	99.2
C-C	C=CC[C]=O + [CH]=CCCC	96.6
C-C	[CH]=C + [CH2]C(=O)C=CCCC	94.0
C-C	[CH2]CC=CC(=O)CC=C + [CH3]	90.0
C-H	C=CCC(=O)C=C[CH]CC + [H]	82.3
C-H	C=C[CH]C(=O)C=CCCC + [H]	80.1
C-C	[CH2]C=CC(=O)CC=C + [CH2]C	71.5
C-C	[CH2]C=C + CCCC=C[C]=O	67.9

C=CCC(=O)C=CCCl

bond	radicals formed	bond dissociation enthalpy (kcal/mol)
C-H	[CH]=CCC(=O)C=CCCl + [H]	111.1
C-H	C=CCC(=O)[C]=CCCl + [H]	109.4
C-H	C=[C]CC(=O)C=CCCl + [H]	107.9
C-H	C=CCC(=O)C=[C]CCl + [H]	107.5
C-C	[CH]=CC(=O)CC=C + [CH2]Cl	98.3
C-C	C=CC[C]=O + [CH]=CCCl	95.8
C-C	[CH]=C + [CH2]C(=O)C=CCCl	93.3
C-H	C=CCC(=O)C=C[CH]Cl + [H]	80.2
C-H	C=C[CH]C(=O)C=CCCl + [H]	79.4
C-C	[CH2]C=C + O=[C]C=CCCl	68.4
C-Cl	[CH2]C=CC(=O)CC=C + [Cl]	65.5

C=CCC(=O)C=CCF

bond	radicals formed	bond dissociation enthalpy (kcal/mol)
C-H	C=CCC(=O)[C]=CCF + [H]	111.6
C-H	[CH]=CCC(=O)C=CCF + [H]	111.1
C-H	C=CCC(=O)C=[C]CF + [H]	110.3
C-H	C=[C]CC(=O)C=CCF + [H]	108.3
C-C	[CH]=CC(=O)CC=C + [CH2]F	102.3
C-C	C=CC[C]=O + [CH]=CCF	96.8
C-F	[CH2]C=CC(=O)CC=C + [F]	94.3
C-C	[CH]=C + [CH2]C(=O)C=CCF	93.8
C-H	C=CCC(=O)C=C[CH]F + [H]	81.1
C-H	C=C[CH]C(=O)C=CCF + [H]	80.0
C-C	[CH2]C=C + O=[C]C=CCF	68.9